Calculated bond lengths and angles (gas phase, atoms numbered as in the SMILES, hydrogens last)

CP(C)[C@H](CC=O)CS(C)(=O)=O

bond: length (Å)
C1-P2: 1.838
P2-C3: 1.836
P2-C4: 1.863
C4-C5: 1.532
C5-C6: 1.509
C6=O7: 1.208
C4-C8: 1.525
C8-S9: 1.783
S9-C10: 1.763
S9=O11: 1.434
S9=O12: 1.439

angle: value (degrees)
C1-P2-C3: 99.7
C1-P2-C4: 101.6
C3-P2-C4: 102.1
P2-C4-C5: 108.5
P2-C4-C8: 113.9
C5-C4-C8: 113.1
C4-C5-C6: 113.9
C5-C6-O7: 123.8
C4-C8-S9: 117.5
C8-S9-C10: 104.9
C8-S9-O11: 106.6
C8-S9-O12: 108.5
C10-S9-O11: 108.3
C10-S9-O12: 108.3

Cc1ccc(C/C(CO)=N\O)cc1

bond: length (Å)
C1-C2: 1.503
C2:C3: 1.395
C3:C4: 1.389
C4:C5: 1.395
C5-C6: 1.512
C6-C7: 1.501
C7-C8: 1.502
C8-O9: 1.404
C7=N10: 1.274
N10-O11: 1.404
C5:C12: 1.392
C12:C13: 1.391
C13:C2: 1.393

angle: value (degrees)
C1-C2-C3: 121.0
C1-C2-C13: 120.9
C3-C2-C13: 118.1
C2-C3-C4: 121.2
C3-C4-C5: 120.5
C4-C5-C6: 120.3
C4-C5-C12: 118.6
C6-C5-C12: 121.1
C5-C6-C7: 110.9
C6-C7-C8: 118.0
C6-C7-N10: 126.2
C8-C7-N10: 115.8
C7-C8-O9: 114.0
C7-N10-O11: 112.9

Clc1ccccc1OC[C@H]1C[C@H]2[C@@H]3CCC[C@H]3N[C@H]2C1

bond: length (Å)
Cl1-C2: 1.727
C2:C3: 1.384
C3:C4: 1.392
C4:C5: 1.386
C5:C6: 1.393
C6:C7: 1.394
C7-O8: 1.349
O8-C9: 1.424
C9-C10: 1.518
C10-C11: 1.537
C11-C12: 1.536
C12-C13: 1.525
C13-C14: 1.519
C14-C15: 1.563
C15-C16: 1.561
C16-C17: 1.514
C17-N18: 1.455
N18-C19: 1.486
C19-C20: 1.530
C7:C2: 1.402
C20-C10: 1.534
C19-C12: 1.571
C17-C13: 1.511

angle: value (degrees)
Cl1-C2-C3: 119.8
Cl1-C2-C7: 119.1
C3-C2-C7: 121.1
C2-C3-C4: 120.0
C3-C4-C5: 119.4
C4-C5-C6: 120.7
C5-C6-C7: 120.2
C6-C7-O8: 124.7
C6-C7-C2: 118.6
O8-C7-C2: 116.7
C7-O8-C9: 117.6
O8-C9-C10: 107.7
C9-C10-C11: 113.8
C9-C10-C20: 110.1

Clc1ccccc1OC[C@H]1C[C@H]2[C@@H]3CCC[C@H]3N[C@@H]2C1

bond: length (Å)
Cl1-C2: 1.728
C2:C3: 1.384
C3:C4: 1.392
C4:C5: 1.386
C5:C6: 1.393
C6:C7: 1.393
C7-O8: 1.349
O8-C9: 1.423
C9-C10: 1.513
C10-C11: 1.564
C11-C12: 1.517
C12-C13: 1.513
C13-C14: 1.517
C14-C15: 1.563
C15-C16: 1.562
C16-C17: 1.515
C17-N18: 1.476
N18-C19: 1.476
C19-C20: 1.517
C7:C2: 1.401
C20-C10: 1.563
C19-C12: 1.533
C17-C13: 1.532

angle: value (degrees)
Cl1-C2-C3: 119.9
Cl1-C2-C7: 119.1
C3-C2-C7: 121.0
C2-C3-C4: 119.9
C3-C4-C5: 119.5
C4-C5-C6: 120.7
C5-C6-C7: 120.2
C6-C7-O8: 124.8
C6-C7-C2: 118.6
O8-C7-C2: 116.5
C7-O8-C9: 118.1
O8-C9-C10: 107.3
C9-C10-C11: 112.2
C9-C10-C20: 112.5